Distorted molecules: calculated positions (Å), relaxed positions (Å), forces (eV/Å, ±0.009) and work on the way back, half of force times distance (eV); atoms in the order of the SMILES, hydrogens last

C[S@@](=O)COC(=O)C[S@@](C)=O

atom x y z x0 y0 z0 Fx Fy Fz work
C1 1.552 -1.005 -1.518 1.556 -1.012 -1.532 0.153 -0.075 -0.364 0.003
S2 1.994 0.604 -2.186 1.999 0.611 -2.139 -0.163 0.401 2.180 0.052
O3 2.016 0.533 -3.637 2.040 0.542 -3.620 -0.167 -0.242 -1.467 -0.016
C4 0.382 1.435 -1.789 0.391 1.409 -1.814 -0.442 -1.668 -1.464 0.038
O5 0.177 1.595 -0.422 0.174 1.587 -0.419 -0.730 -0.339 0.638 0.003
C6 -0.838 0.849 0.148 -0.800 0.850 0.145 1.400 1.090 -0.231 0.027
O7 -1.538 0.080 -0.431 -1.508 0.077 -0.443 -0.375 -0.364 -0.348 -0.003
C8 -0.862 1.138 1.603 -0.869 1.117 1.623 -0.590 -0.216 0.682 0.011
S9 -0.098 -0.254 2.525 -0.111 -0.267 2.542 -1.385 -0.242 0.940 0.019
C10 -1.391 -1.538 2.272 -1.395 -1.484 2.253 -1.330 4.197 -1.058 0.126
O11 1.058 -0.704 1.766 1.069 -0.694 1.751 1.183 -0.318 -0.817 0.011
H12 0.674 -1.349 -2.046 0.681 -1.364 -2.074 -0.283 -0.121 -0.144 0.002
H13 1.383 -0.994 -0.442 1.382 -0.966 -0.456 0.144 0.216 -0.024 0.003
H14 2.393 -1.643 -1.777 2.411 -1.651 -1.740 0.036 -0.091 0.130 0.003
H15 0.486 2.380 -2.288 0.460 2.393 -2.270 -0.167 0.544 -0.007 0.006
H16 -0.425 0.802 -2.280 -0.392 0.811 -2.275 0.921 0.845 0.595 0.020
H17 -0.283 2.016 1.900 -0.296 2.001 1.887 -0.146 -0.170 -0.279 0.004
H18 -1.907 1.216 1.938 -1.903 1.214 1.945 0.355 0.027 0.009 0.001
H19 -2.308 -1.165 2.757 -2.304 -1.169 2.762 0.392 -0.410 -0.007 0.002
H20 -1.569 -1.610 1.216 -1.560 -1.598 1.185 -0.018 -0.130 -0.497 0.007
H21 -1.028 -2.393 2.652 -1.024 -2.408 2.692 1.211 -2.934 1.534 0.055

Sum of the work: 0.375 eV. Energy above the relaxed shape: 0.364 eV

CC#C/C=C\C=N\c1ccc(Cl)cc1

atom x y z x0 y0 z0 Fx Fy Fz work
C1 1.714 -4.223 -0.719 1.676 -4.211 -0.730 -2.641 1.382 -0.578 0.062
C2 2.167 -2.838 -1.008 2.143 -2.860 -1.019 -0.588 -1.774 0.241 0.025
C3 2.517 -1.723 -1.287 2.515 -1.735 -1.262 -0.490 -0.727 0.356 0.009
C4 2.934 -0.443 -1.567 2.980 -0.425 -1.564 2.141 1.465 -0.945 0.061
C5 2.309 0.703 -1.255 2.316 0.708 -1.260 0.131 -0.011 -0.125 0.001
C6 1.053 0.700 -0.581 1.035 0.714 -0.579 -1.246 1.320 0.813 0.021
N7 0.467 1.817 -0.274 0.451 1.818 -0.301 -0.303 -0.769 -0.499 0.009
C8 -0.830 1.721 0.334 -0.794 1.736 0.360 1.816 0.033 0.782 0.043
C9 -1.984 1.631 -0.389 -1.977 1.680 -0.377 -0.609 0.241 0.352 0.006
C10 -3.220 1.612 0.299 -3.204 1.636 0.272 1.172 -0.043 -1.978 0.036
C11 -3.267 1.632 1.631 -3.245 1.655 1.659 1.182 0.149 2.354 0.048
Cl12 -4.783 1.612 2.449 -4.775 1.598 2.469 -0.170 -0.033 0.184 0.001
C13 -2.055 1.707 2.394 -2.077 1.723 2.405 -1.581 -0.094 -1.069 0.011
C14 -0.861 1.780 1.753 -0.852 1.768 1.752 0.583 -0.142 -0.681 0.004
H15 0.904 -4.195 0.085 0.944 -4.200 0.075 1.362 -0.136 -0.798 0.032
H16 1.167 -4.636 -1.621 1.209 -4.648 -1.610 0.866 0.372 0.863 0.021
H17 2.535 -4.832 -0.463 2.506 -4.848 -0.431 0.708 -0.808 0.400 0.003
H18 3.928 -0.367 -2.058 3.933 -0.354 -2.073 -0.798 -0.015 0.253 -0.004
H19 2.720 1.662 -1.523 2.733 1.670 -1.522 0.117 0.047 0.001 0.001
H20 0.609 -0.245 -0.291 0.597 -0.252 -0.318 -0.085 -0.322 -0.134 0.003
H21 -1.965 1.658 -1.463 -1.928 1.675 -1.456 0.022 -0.117 -0.191 -0.001
H22 -4.091 1.590 -0.283 -4.124 1.585 -0.293 -1.138 -0.076 -0.526 0.022
H23 -2.109 1.699 3.441 -2.127 1.737 3.484 -0.106 0.059 1.235 0.029
H24 0.073 1.847 2.318 0.066 1.830 2.319 -0.346 0.001 -0.309 0.001

Sum of the work: 0.441 eV. Energy above the relaxed shape: 0.440 eV

CN(/C=C/[C@@H]1CO1)C[SiH3]

atom x y z x0 y0 z0 Fx Fy Fz work
C1 -0.107 1.674 0.920 -0.303 1.836 0.838 -9.017 3.490 0.851 1.131
N2 0.824 0.914 0.284 0.754 1.051 0.243 -4.669 4.952 0.694 0.488
C3 0.186 0.218 -0.642 0.378 0.014 -0.583 19.904 -2.067 3.212 2.216
C4 -0.719 -0.302 -1.141 -0.862 -0.270 -1.018 -18.115 -3.001 -4.381 0.978
C5 -1.118 -1.416 -2.105 -1.085 -1.350 -1.989 3.488 1.022 4.381 0.345
C6 -2.272 -1.486 -2.857 -2.277 -1.409 -2.835 -3.775 2.624 1.962 0.132
O7 -2.258 -2.226 -1.523 -2.158 -2.269 -1.702 2.017 0.269 -2.707 0.337
C8 1.848 0.924 1.151 1.923 0.815 1.090 8.039 -2.013 -1.263 0.450
Si9 1.719 -0.087 2.640 1.629 -0.289 2.603 0.140 -5.125 1.790 0.478
H10 -1.098 1.061 1.435 -0.950 1.247 1.501 2.966 1.096 -0.521 0.304
H11 0.076 2.599 1.513 0.138 2.647 1.412 0.951 -1.269 0.090 -0.006
H12 -0.805 2.192 0.159 -0.922 2.264 0.051 0.941 -0.639 0.380 -0.099
H13 1.119 -0.578 -0.882 1.210 -0.590 -0.929 -0.742 1.401 -0.534 -0.030
H14 -1.655 0.174 -0.617 -1.730 0.276 -0.676 0.168 -0.800 -1.453 -0.004
H15 -0.133 -1.817 -2.331 -0.189 -1.840 -2.356 -0.471 -1.326 -0.641 0.036
H16 -2.998 -0.594 -2.549 -3.023 -0.628 -2.738 1.375 -1.824 -1.913 0.195
H17 -2.255 -1.975 -3.811 -2.233 -1.904 -3.797 -0.575 -0.441 -0.077 -0.023
H18 2.366 1.911 1.456 2.320 1.781 1.408 -1.341 -0.831 -1.137 0.112
H19 2.692 0.402 0.487 2.700 0.357 0.473 -0.715 0.655 1.749 -0.030
H20 0.750 0.248 3.657 0.667 0.340 3.529 -0.266 0.731 0.377 0.021
H21 3.034 -0.568 3.406 2.913 -0.483 3.306 -1.067 1.059 -0.988 0.159
H22 1.123 -1.598 2.251 1.097 -1.595 2.170 0.762 2.034 0.132 -0.012

Sum of the work: 7.181 eV. Energy above the relaxed shape: 7.666 eV

CCCOS(=O)(=O)OC

atom x y z x0 y0 z0 Fx Fy Fz work
C1 -2.209 0.430 -0.341 -2.185 0.452 -0.295 1.182 2.931 2.594 0.106
C2 -1.814 -0.103 1.014 -1.840 -0.211 1.030 -2.653 -5.441 -1.245 0.318
C3 -0.403 -0.197 1.302 -0.359 -0.213 1.315 2.660 1.376 -0.622 0.043
O4 0.316 -0.950 0.271 0.277 -0.997 0.268 -2.241 -0.609 -0.175 0.058
S5 1.840 -0.951 0.226 1.842 -0.968 0.225 1.297 0.049 0.213 0.001
O6 2.187 -1.843 -0.827 2.206 -1.900 -0.773 -0.046 -0.160 0.750 0.024
O7 2.348 -1.012 1.559 2.364 -1.014 1.538 -0.086 -0.258 -0.859 0.009
O8 2.153 0.483 -0.266 2.131 0.491 -0.279 -0.214 1.180 -0.601 0.011
C9 1.764 0.779 -1.713 1.799 0.762 -1.655 -0.113 -4.120 3.562 0.136
H10 -1.840 1.498 -0.283 -1.821 1.481 -0.319 -0.658 -0.848 -0.843 0.016
H11 -1.739 -0.085 -1.088 -1.736 -0.087 -1.127 1.368 -1.178 -1.933 0.041
H12 -3.241 0.378 -0.508 -3.261 0.475 -0.453 -1.463 0.186 -0.050 0.022
H13 -2.239 -1.262 1.038 -2.205 -1.239 1.049 0.963 2.548 0.090 0.046
H14 -2.339 0.329 1.815 -2.325 0.316 1.854 -0.472 0.935 1.010 0.010
H15 -0.120 -0.600 2.241 -0.119 -0.673 2.270 -0.113 -0.561 0.844 0.033
H16 0.048 0.792 1.243 0.054 0.796 1.288 0.045 0.323 0.183 0.005
H17 2.129 1.682 -1.817 2.085 1.794 -1.818 0.952 4.731 -0.656 0.244
H18 2.414 0.118 -2.188 2.359 0.097 -2.306 0.259 -1.237 -1.567 0.098
H19 0.720 0.585 -1.747 0.730 0.634 -1.812 -0.667 0.155 -0.696 0.023

Sum of the work: 1.246 eV. Energy above the relaxed shape: 1.290 eV